## Calculated reaction enthalpies from bond strengths (gas phase, 298.15 K, bond dissociation enthalpies in kJ/mol, ±2 kJ/mol)

CC#CCN(C)C + OO -> CO + CN(C)CC#CO
Broken: C-C in CC#CCN(C)C 521, O-O in OO 210
Formed: C-O in CO 384, C-O in CN(C)CC#CO 503
ΔH = 731 - 887 = -156 kJ/mol